# Calculated bond dissociation enthalpy by substituent (gas phase, 298.15 K, ±0.02 eV)

substituent	molecule	product	bond dissociation enthalpy (eV)
carboxy	CN(C)CC(C#N)C(=O)O	[CH2]N(C)C + N#C[CH]C(=O)O	3.165
amino	CN(C)CC(N)C#N	[CH2]N(C)C + N#C[CH]N	2.865
methoxy	COC(C#N)CN(C)C	CO[CH]C#N + [CH2]N(C)C	2.980
H	CN(C)CCC#N	[CH2]N(C)C + [CH2]C#N	3.236
4-fluorophenyl	CN(C)CC(C#N)c1ccc(F)cc1	[CH2]N(C)C + N#C[CH]c1ccc(F)cc1	2.717
2-hydroxyethyl	CN(C)CC(C#N)CCO	[CH2]N(C)C + N#C[CH]CCO	3.256

substituent	molecule	product	bond dissociation enthalpy (eV)
trifluoromethyl	CC(CCC(F)(F)F)C(=O)N=[N+]=[N-]	CC(C[CH]C(F)(F)F)C(=O)N=[N+]=[N-] + [H]	4.411
carbamoyl	CC(CCC(N)=O)C(=O)N=[N+]=[N-]	CC(C[CH]C(N)=O)C(=O)N=[N+]=[N-] + [H]	4.135
hydroxymethyl	CC(CCCO)C(=O)N=[N+]=[N-]	CC(C[CH]CO)C(=O)N=[N+]=[N-] + [H]	4.308
H	CCC(C)C(=O)N=[N+]=[N-]	[CH2]CC(C)C(=O)N=[N+]=[N-] + [H]	4.409
aminomethyl	CC(CCCN)C(=O)N=[N+]=[N-]	CC(C[CH]CN)C(=O)N=[N+]=[N-] + [H]	4.279
vinyl	C=CCCC(C)C(=O)N=[N+]=[N-]	C=C[CH]CC(C)C(=O)N=[N+]=[N-] + [H]	3.721
cyclopropyl	CC(CCC1CC1)C(=O)N=[N+]=[N-]	CC(C[CH]C1CC1)C(=O)N=[N+]=[N-] + [H]	4.169
tert-butyl	CC(CCC(C)(C)C)C(=O)N=[N+]=[N-]	CC(C[CH]C(C)(C)C)C(=O)N=[N+]=[N-] + [H]	4.291